Computed enthalpies of homolysis (isolated molecules, 298.15 K, some bonds left out, from a machine-learned potential, ±3 kJ/mol):

CCOC(C)c1ncc(C#Cc2ccn[nH]2)cc1COC

bond: radicals formed | enthalpy of homolysis (kJ/mol)
C-C: [C]#Cc1cnc(C(C)OCC)c(COC)c1 + [c]1ccn[nH]1 | 604
C-C: CCOC(C)c1nc[c]cc1COC + [C]#Cc1ccn[nH]1 | 569
C-H: CCOC(C)c1ncc(C#Cc2[c]cn[nH]2)cc1COC + [H] | 507
C-H: CCOC(C)c1ncc(C#Cc2c[c]n[nH]2)cc1COC + [H] | 491
C-H: CCOC(C)c1ncc(C#Cc2ccn[nH]2)[c]c1COC + [H] | 479
C-H: CCOC(C)c1n[c]c(C#Cc2ccn[nH]2)cc1COC + [H] | 454
N-H: CCOC(C)c1ncc(C#CC2=CC=N[N]2)cc1COC + [H] | 431
C-H: [CH2]COC(C)c1ncc(C#Cc2ccn[nH]2)cc1COC + [H] | 428
C-H: [CH2]C(OCC)c1ncc(C#Cc2ccn[nH]2)cc1COC + [H] | 428
C-C: CCOC(C)c1[c]cc(C#Cc2ccn[nH]2)cn1 + [CH2]OC | 416
C-H: [CH2]OCc1cc(C#Cc2ccn[nH]2)cnc1C(C)OCC + [H] | 404
C-H: C[CH]OC(C)c1ncc(C#Cc2ccn[nH]2)cc1COC + [H] | 399
C-C: C[CH]OCC + COCc1[c]ncc(C#Cc2ccn[nH]2)c1 | 397
C-C: [CH3] + [CH2]OC(C)c1ncc(C#Cc2ccn[nH]2)cc1COC | 369
C-O: [CH2]C + COCc1cc(C#Cc2ccn[nH]2)cnc1C(C)[O] | 363
C-H: CCO[C](C)c1ncc(C#Cc2ccn[nH]2)cc1COC + [H] | 351
C-O: CCOC(C)c1ncc(C#Cc2ccn[nH]2)cc1C[O] + [CH3] | 349
C-H: CCOC(C)c1ncc(C#Cc2ccn[nH]2)cc1[CH]OC + [H] | 346
C-O: [CH2]c1cc(C#Cc2ccn[nH]2)cnc1C(C)OCC + C[O] | 316
C-C: CCO[CH]c1ncc(C#Cc2ccn[nH]2)cc1COC + [CH3] | 313
C-O: CC[O] + C[CH]c1ncc(C#Cc2ccn[nH]2)cc1COC | 306

CCOC(CO)c1ncco1

C-H: CCOC(CO)c1nc[c]o1 + [H] | 507
C-H: CCOC(CO)c1n[c]co1 + [H] | 499
C-C: CCO[CH]CO + [c]1ncco1 | 451
O-H: CCOC(C[O])c1ncco1 + [H] | 449
C-H: [CH2]COC(CO)c1ncco1 + [H] | 431
C-O: [CH2]C(OCC)c1ncco1 + [OH] | 406
C-H: C[CH]OC(CO)c1ncco1 + [H] | 402
C-H: CCOC([CH]O)c1ncco1 + [H] | 396
C-C: [CH3] + [CH2]OC(CO)c1ncco1 | 371
C-O: [CH2]C + [O]C(CO)c1ncco1 | 364
C-H: CCO[C](CO)c1ncco1 + [H] | 360
C-C: CCO[CH]c1ncco1 + [CH2]O | 311
C-O: CC[O] + OC[CH]c1ncco1 | 308

CCOC(F)(F)Sc1nc([N+](=O)[O-])c([N+](=O)[O-])nc1S(N)(=O)=O

C-F: CCO[C](F)Sc1nc([N+](=O)[O-])c([N+](=O)[O-])nc1S(N)(=O)=O + [F] | 491
N-H: CCOC(F)(F)Sc1nc([N+](=O)[O-])c([N+](=O)[O-])nc1S([NH])(=O)=O + [H] | 461
C-H: [CH2]COC(F)(F)Sc1nc([N+](=O)[O-])c([N+](=O)[O-])nc1S(N)(=O)=O + [H] | 430
C-H: C[CH]OC(F)(F)Sc1nc([N+](=O)[O-])c([N+](=O)[O-])nc1S(N)(=O)=O + [H] | 416
C-O: CC[O] + NS(=O)(=O)c1nc([N+](=O)[O-])c([N+](=O)[O-])nc1S[C](F)F | 410
C-C: [CH3] + [CH2]OC(F)(F)Sc1nc([N+](=O)[O-])c([N+](=O)[O-])nc1S(N)(=O)=O | 387
C-S: CCOC(F)(F)[S] + NS(=O)(=O)c1[c]nc([N+](=O)[O-])c([N+](=O)[O-])n1 | 369
N-S: CCOC(F)(F)Sc1nc([N+](=O)[O-])c([N+](=O)[O-])nc1[S](=O)=O + [NH2] | 342
C-S: CCOC(F)(F)Sc1[c]nc([N+](=O)[O-])c([N+](=O)[O-])n1 + N[S](=O)=O | 319
C-S: CCO[C](F)F + NS(=O)(=O)c1nc([N+](=O)[O-])c([N+](=O)[O-])nc1[S] | 300

CCOC(N)(CO)Cc1nsc(O)n1

C-O: CCOC(N)(CO)Cc1n[c]sn1 + [OH] | 481
C-C: [CH2]C(N)(CO)OCC + Oc1n[c]ns1 | 452
O-H: CCOC(N)(C[O])Cc1nsc(O)n1 + [H] | 447
N-H: CCOC([NH])(CO)Cc1nsc(O)n1 + [H] | 434
C-H: [CH2]COC(N)(CO)Cc1nsc(O)n1 + [H] | 430
C-O: [CH2]C(N)(Cc1nsc(O)n1)OCC + [OH] | 406
C-H: CCOC(N)([CH]O)Cc1nsc(O)n1 + [H] | 400
C-H: C[CH]OC(N)(CO)Cc1nsc(O)n1 + [H] | 397
C-H: CCOC(N)([CH]c1nsc(O)n1)CO + [H] | 386
C-N: CCO[C](CO)Cc1nsc(O)n1 + [NH2] | 376
C-C: [CH3] + [CH2]OC(N)(CO)Cc1nsc(O)n1 | 367
O-H: CCOC(N)(CO)Cc1nsc([O])n1 + [H] | 364
C-O: CC[O] + N[C](CO)Cc1nsc(O)n1 | 352
C-C: CCO[C](N)Cc1nsc(O)n1 + [CH2]O | 350
C-O: [CH2]C + NC([O])(CO)Cc1nsc(O)n1 | 347
C-C: CCO[C](N)CO + [CH2]c1nsc(O)n1 | 325

CCOC(N)C1CCCC(Cl)CC1

C-H: [CH2]COC(N)C1CCCC(Cl)CC1 + [H] | 432
N-H: CCOC([NH])C1CCCC(Cl)CC1 + [H] | 426
C-H: CCOC(N)C1[CH]CCC(Cl)CC1 + [H] | 408
C-H: CCOC(N)C1C[CH]CC(Cl)CC1 + [H] | 405
C-H: CCOC(N)C1CC[CH]C(Cl)CC1 + [H] | 404
C-H: CCOC(N)C1[CH]CC(Cl)CCC1 + [H] | 402
C-H: CCO[C](N)C1CCCC(Cl)CC1 + [H] | 401
C-H: CCOC(N)C1C[CH]C(Cl)CCC1 + [H] | 400
C-H: CCOC(N)[C]1CCCC(Cl)CC1 + [H] | 399
C-H: C[CH]OC(N)C1CCCC(Cl)CC1 + [H] | 397
C-H: CCOC(N)C1CCC[C](Cl)CC1 + [H] | 396
C-C: [CH3] + [CH2]OC(N)C1CCCC(Cl)CC1 | 369
C-N: CCO[CH]C1CCCC(Cl)CC1 + [NH2] | 365
C-O: [CH2]C + NC([O])C1CCCC(Cl)CC1 | 358
C-O: CC[O] + N[CH]C1CCCC(Cl)CC1 | 357
C-Cl: CCOC(N)C1CC[CH]CCC1 + [Cl] | 352
C-C: CCO[CH]N + ClC1CC[CH]CCC1 | 349

CCOC(NC1CSCCC1SC)c1cnoc1

C-H: CCOC(NC1CSCCC1SC)c1[c]onc1 + [H] | 501
C-H: CCOC(NC1CSCCC1SC)c1[c]noc1 + [H] | 491
C-C: CCO[CH]NC1CSCCC1SC + [c]1cnoc1 | 461
N-H: CCOC([N]C1CSCCC1SC)c1cnoc1 + [H] | 421
C-H: CCOC(NC1CSC[CH]C1SC)c1cnoc1 + [H] | 411
C-H: CCOC(NC1[CH]SCCC1SC)c1cnoc1 + [H] | 405
C-H: [CH2]SC1CCSCC1NC(OCC)c1cnoc1 + [H] | 403
C-H: CCOC(NC1CS[CH]CC1SC)c1cnoc1 + [H] | 400
C-H: C[CH]OC(NC1CSCCC1SC)c1cnoc1 + [H] | 399
C-H: CCOC(N[C]1CSCCC1SC)c1cnoc1 + [H] | 398
C-H: CCOC(NC1CSCC[C]1SC)c1cnoc1 + [H] | 389
C-N: CCOC([NH])c1cnoc1 + CSC1[CH]CSCC1 | 369
C-C: [CH3] + [CH2]OC(NC1CSCCC1SC)c1cnoc1 | 367
C-H: CCO[C](NC1CSCCC1SC)c1cnoc1 + [H] | 366
C-O: [CH2]C + CSC1CCSCC1NC([O])c1cnoc1 | 364
C-N: CCO[CH]c1cnoc1 + CSC1CCSCC1[NH] | 326
C-O: CC[O] + CSC1CCSCC1N[CH]c1cnoc1 | 322
C-S: CCOC(NC1[CH]CCSC1)c1cnoc1 + C[S] | 311
C-S: CCOC(NC1CSCCC1[S])c1cnoc1 + [CH3] | 309